# Calculated enthalpies of isomers (isolated molecules, 298.15 K)

## C4H8N2O2 (±0.18 kcal/mol)

isomer,enthalpy above the lowest of these (kcal/mol)
CC[C@@H]1N[C@H]1[N+](=O)[O-],0.0
CC[C@@H]1N[C@@H]1[N+](=O)[O-],2.0

## C5H8FNO2S (±0.5 kcal/mol)

isomer,enthalpy above the lowest of these (kcal/mol)
CS(=O)(=O)/N=C/C=C/CF,0.0
CS(=O)(=O)/C=C/C=N/CF,3.9

## C4H6O3S (±0.18 kcal/mol)

isomer,enthalpy above the lowest of these (kcal/mol)
O=C(O)/C=C(\O)CS,0.0
O=C(O)/C=C(/O)CS,6.5

## C10H21NO4S (±0.3 kcal/mol)

isomer,enthalpy above the lowest of these (kcal/mol)
CN[C@@]1(S(=O)(=O)COC)COCCC[C@H]1C,0.0
CN[C@@]1(S(=O)(=O)COC)COCCC[C@@H]1C,0.5

## C3HN3O5 (±0.5 kcal/mol)

isomer,enthalpy above the lowest of these (kcal/mol)
O=[N+]([O-])c1coc([N+](=O)[O-])n1,0.0
O=[N+]([O-])c1cc([N+](=O)[O-])on1,24.1

## C5H7NO4 (±0.5 kcal/mol)

isomer,enthalpy above the lowest of these (kcal/mol)
CC(=O)O[C@@H]1O[C@H]1C(N)=O,0.0
COC(=O)[C@@H]1NC(=O)[C@@H]1O,4.0

## C13H18Cl2N4O4S (±0.3 kcal/mol)

isomer,enthalpy above the lowest of these (kcal/mol)
CN(C)COC(=O)[C@@H]1C(Cl)(Cl)CC[C@@]1(N)S(=O)(=O)c1cnccn1,0.0
CN(C)COC(=O)[C@@H]1C(Cl)(Cl)CC[C@]1(N)S(=O)(=O)c1cnccn1,7.3

## C5H6F2N4O2S (±0.2 kcal/mol)

isomer,enthalpy above the lowest of these (kcal/mol)
NCOc1nnc(C(F)(F)/C=N/O)s1,0.0
NCOc1nnc(C(F)(F)/C=N\O)s1,1.3